Vibrations, computed (isolated molecules, harmonic)

**C=C(C)[C@@H](CC#N)c1ccccc1, C12H13N**

Frequencies (harmonic, cm-1): 34, 53, 64, 110, 124, 172, 182, 235, 287, 336, 372, 382, 410, 446, 508, 514, 576, 608, 627, 711, 718, 766, 800, 859, 891, 916, 932, 955, 972, 989, 991, 1008, 1019, 1025, 1051, 1070, 1089, 1104, 1174, 1200, 1216, 1219, 1254, 1305, 1315, 1345, 1374, 1386, 1416, 1454, 1481, 1488, 1489, 1504, 1532, 1634, 1652, 1703, 2297, 3029, 3033, 3062, 3095, 3113, 3133, 3153, 3170, 3177, 3188, 3198, 3209, 3237
Zero-point energy: 569 kJ/mol
Entropy at 298.15 K (vibrations below 60 cm^-1 counted as 60): 463.6 J/(mol K)
Rotational constants (GHz): 0.947, 0.716, 0.501

**O=C(O)C(=O)C1CC1, C5H6O3**

Frequencies (harmonic, cm-1): 58, 89, 181, 250, 298, 383, 493, 533, 682, 727, 770, 811, 820, 838, 903, 913, 1053, 1092, 1100, 1122, 1137, 1217, 1219, 1239, 1390, 1453, 1467, 1504, 1742, 1842, 3156, 3158, 3233, 3250, 3263, 3650
Zero-point energy: 281 kJ/mol
Entropy at 298.15 K (vibrations below 60 cm^-1 counted as 60): 361.4 J/(mol K)
Rotational constants (GHz): 4.462, 1.411, 1.168

**CS[C@@]1(S(=O)(=O)N[C@@H]2SCC[C@@H]3CCC[C@@H]32)CC[C@@H]2NCCC[C@H]21, C17H30N2O2S3**

Frequencies (harmonic, cm-1): 22, 30, 32, 54, 74, 82, 90, 102, 115, 156, 162, 168, 175, 189, 217, 217, 246, 249, 264, 272, 282, 295, 321, 329, 335, 357, 371, 395, 416, 432, 456, 469, 499, 522, 548, 559, 583, 592, 615, 648, 675, 697, 701, 740, 750, 769, 805, 806, 822, 838, 864, 866, 892, 899, 909, 918, 924, 932, 959, 965, 983, 987, 990, 999, 1009, 1025, 1029, 1040, 1048, 1064, 1067, 1090, 1100, 1116, 1120, 1128, 1130, 1153, 1159, 1172, 1180, 1196, 1208, 1220, 1222, 1230, 1242, 1257, 1263, 1266, 1289, 1301, 1302, 1304, 1310, 1321, 1330, 1332, 1334, 1336, 1345, 1350, 1355, 1361, 1370, 1375, 1377, 1380, 1394, 1397, 1408, 1412, 1454, 1471, 1472, 1480, 1484, 1487, 1490, 1495, 1497, 1499, 1504, 1504, 1506, 1526, 2994, 3015, 3017, 3026, 3027, 3028, 3034, 3034, 3036, 3046, 3049, 3049, 3055, 3067, 3072, 3076, 3077, 3086, 3088, 3093, 3095, 3096, 3106, 3115, 3117, 3126, 3141, 3168, 3480, 3571
Zero-point energy: 1232 kJ/mol
Entropy at 298.15 K (vibrations below 60 cm^-1 counted as 60): 676.3 J/(mol K)
Rotational constants (GHz): 0.363, 0.126, 0.118

**CS[C@@]1(S(=O)(=O)N[C@@H]2SCC[C@@H]3CCC[C@H]32)CC[C@@H]2NCCC[C@@H]21, C17H30N2O2S3**

Frequencies (harmonic, cm-1): 22, 28, 42, 55, 68, 73, 95, 106, 124, 127, 142, 170, 186, 194, 198, 217, 233, 244, 264, 280, 298, 312, 322, 331, 336, 350, 381, 388, 412, 431, 452, 472, 486, 494, 540, 559, 586, 611, 613, 616, 643, 694, 715, 744, 755, 773, 782, 797, 816, 836, 845, 862, 892, 901, 912, 918, 928, 951, 967, 973, 978, 984, 988, 994, 998, 1017, 1034, 1049, 1063, 1068, 1085, 1092, 1107, 1125, 1128, 1131, 1140, 1149, 1154, 1174, 1180, 1195, 1198, 1214, 1219, 1228, 1233, 1250, 1264, 1268, 1279, 1282, 1292, 1293, 1307, 1313, 1319, 1329, 1334, 1340, 1344, 1348, 1351, 1361, 1364, 1375, 1379, 1386, 1401, 1403, 1409, 1425, 1456, 1472, 1479, 1484, 1484, 1487, 1492, 1494, 1498, 1499, 1501, 1510, 1520, 1522, 2946, 2977, 2997, 3021, 3038, 3039, 3039, 3048, 3051, 3057, 3062, 3066, 3067, 3070, 3071, 3082, 3089, 3091, 3092, 3096, 3103, 3104, 3104, 3113, 3119, 3123, 3136, 3160, 3538, 3550
Zero-point energy: 1231 kJ/mol
Entropy at 298.15 K (vibrations below 60 cm^-1 counted as 60): 679.6 J/(mol K)
Rotational constants (GHz): 0.432, 0.116, 0.104

**CS[C@@]1(S(=O)(=O)N[C@@H]2SCC[C@@H]3CCC[C@H]32)CC[C@H]2NCCC[C@@H]21, C17H30N2O2S3**

Frequencies (harmonic, cm-1): 21, 27, 44, 58, 72, 80, 97, 111, 130, 136, 159, 176, 190, 200, 211, 223, 237, 251, 266, 270, 299, 309, 313, 341, 350, 354, 369, 405, 414, 433, 459, 465, 474, 499, 520, 553, 562, 585, 596, 617, 639, 693, 716, 734, 764, 776, 808, 811, 835, 856, 864, 879, 891, 902, 917, 925, 930, 937, 960, 972, 977, 985, 994, 995, 1017, 1018, 1035, 1039, 1057, 1088, 1091, 1098, 1118, 1124, 1130, 1133, 1139, 1154, 1162, 1172, 1174, 1179, 1197, 1218, 1226, 1229, 1238, 1254, 1271, 1272, 1282, 1286, 1294, 1311, 1316, 1320, 1321, 1330, 1337, 1344, 1351, 1353, 1356, 1359, 1365, 1372, 1378, 1385, 1401, 1405, 1409, 1427, 1457, 1471, 1473, 1479, 1484, 1484, 1487, 1490, 1495, 1503, 1504, 1509, 1515, 1522, 2945, 2952, 2978, 2991, 3023, 3026, 3037, 3038, 3042, 3046, 3052, 3052, 3060, 3068, 3071, 3072, 3086, 3089, 3091, 3095, 3100, 3105, 3106, 3106, 3121, 3127, 3138, 3167, 3516, 3557
Zero-point energy: 1232 kJ/mol
Entropy at 298.15 K (vibrations below 60 cm^-1 counted as 60): 674.4 J/(mol K)
Rotational constants (GHz): 0.377, 0.122, 0.114

**CC(=O)NC/C=C/C(=O)CC=O, C8H11NO3**

Frequencies (harmonic, cm-1): 19, 29, 33, 52, 66, 73, 135, 165, 193, 226, 273, 297, 408, 415, 460, 487, 535, 603, 612, 638, 690, 781, 828, 888, 901, 971, 1004, 1013, 1027, 1057, 1063, 1066, 1155, 1169, 1260, 1267, 1275, 1306, 1313, 1337, 1404, 1412, 1415, 1457, 1473, 1480, 1495, 1554, 1693, 1726, 1758, 1779, 2959, 3049, 3059, 3076, 3097, 3144, 3148, 3149, 3167, 3186, 3664
Zero-point energy: 481 kJ/mol
Entropy at 298.15 K (vibrations below 60 cm^-1 counted as 60): 496.2 J/(mol K)
Rotational constants (GHz): 1.577, 0.432, 0.386